Enthalpies of isomers (calculated, gas phase, 298.15 K):

C4H9NO (±0.7 kJ/mol)

isomer: ΔH relative to the lowest isomer listed (kJ/mol)
CCC/C=N/O: 0.0
CCC/C=N\O: 2.1

C14H19N (±1 kJ/mol)

C=CC[C@@H]1CC[C@H](c2ccc(N)cc2)C1: 0.0
C=CC[C@@H]1CC[C@@H](c2ccc(N)cc2)C1: 0.6

C7H9NO2 (±1.9 kJ/mol)

C#C[C@@H]1CC(=O)N(CO)C1: 0.0
C#C[C@@H]1C[C@@H](CN)OC1=O: 15.1

C9H13NO4 (±3 kJ/mol)

CC(=O)[C@@]1(C(=O)O)CC[C@@H](/C=N/O)C1: 0.0
CC(=O)[C@@H]1OC[C@]2(C=O)NCO[C@]12C: 0.5
COc1c(O)cc(O)c(CN)c1OC: 0.6
COC(=O)/C(=N/O)[C@@H]1CC[C@H]1C(C)=O: 122.1
O=C(OC1CCCC1)[C@@]1(/C=N/O)CO1: 168.0
O=[N+]([O-])/C(=C\C1CCC1)[C@@H]1CCOO1: 570.0

C9H12F3N5O4S (±1.3 kJ/mol)

O=S(=O)(N[C@@]1(O)NCCC[C@@H]1OC(F)(F)F)c1ccnnn1: 0.0
O=S(=O)(N[C@@]1(O)NCCC[C@H]1OC(F)(F)F)c1ccnnn1: 6.8

C6H7NOS2 (±1.9 kJ/mol)

CC(=O)Nc1cscc1S: 0.0
CC(=O)Nc1ccc(S)s1: 18.0

C7H8O3 (±0.8 kJ/mol)

O=C/C=C(/C(=O)O)C1CC1: 0.0
O=C/C=C(\C(=O)O)C1CC1: 0.5

C10H18O2 (±0.9 kJ/mol)

C1CC[C@@H]2COCOCC[C@H]2C1: 0.0
C1CC[C@@H]2COCOCC[C@@H]2C1: 23.2